Calculated positions (Å), relaxed molecules. Atoms in the order of the SMILES, hydrogens last

Positions:
S1 2.973 -0.595 -5.320
C2 2.339 0.506 -4.115
C3 1.722 0.079 -2.999
C4 1.144 1.001 -2.046
C5 0.489 0.676 -0.909
C6 0.230 -0.670 -0.440
C7 -0.412 -0.993 0.699
C8 -0.979 -0.072 1.714
C9 -2.463 -0.256 2.131
C10 -2.055 0.092 3.577
C11 -0.611 -0.302 3.204
H12 3.771 0.288 -5.926
H13 2.422 1.563 -4.330
H14 1.658 -0.985 -2.810
H15 1.260 2.052 -2.281
H16 0.125 1.493 -0.302
H17 0.580 -1.488 -1.058
H18 -0.538 -2.049 0.921
H19 -0.806 0.973 1.459
H20 -2.750 -1.304 2.046
H21 -3.207 0.361 1.632
H22 -2.133 1.163 3.760
H23 -2.537 -0.443 4.390
H24 -0.435 -1.362 3.387
H25 0.215 0.273 3.616

SMILES: S/C=C/C=C\C=C/C1CCC1

Positions:
C1 2.400 -2.618 -0.806
S2 1.197 -1.657 -1.719
O3 1.963 -0.634 -2.492
C4 0.533 -0.770 -0.282
C5 -0.236 0.493 -0.722
O6 0.629 1.421 -1.317
C7 -1.325 0.086 -1.653
N8 -2.167 -0.276 -2.356
C9 -0.853 1.141 0.487
C10 -2.083 0.922 1.041
C11 -2.268 1.655 2.245
C12 -1.174 2.405 2.567
S13 0.081 2.243 1.415
H14 3.078 -1.939 -0.293
H15 2.942 -3.216 -1.533
H16 1.879 -3.267 -0.103
H17 -0.123 -1.451 0.260
H18 1.360 -0.449 0.352
H19 1.216 0.928 -1.921
H20 -2.828 0.280 0.595
H21 -3.173 1.635 2.832
H22 -1.048 3.068 3.406

SMILES: C[S@](=O)C[C@@](O)(C#N)c1cccs1

Positions:
C1 1.140 1.626 1.651
O2 0.179 0.740 1.037
C3 -1.078 0.952 1.390
O4 -1.455 1.826 2.139
C5 -2.053 -0.008 0.799
O6 -3.317 0.225 1.208
C7 -1.762 -1.035 -0.005
C8 -0.410 -1.412 -0.519
O9 0.177 -2.378 -0.092
C10 0.111 -0.629 -1.708
C11 1.539 -1.014 -2.079
C12 2.509 -0.491 -1.119
N13 3.265 -0.040 -0.369
H14 0.926 2.652 1.363
H15 2.102 1.301 1.278
H16 1.079 1.530 2.730
H17 -3.269 0.982 1.811
H18 -2.570 -1.697 -0.291
H19 -0.557 -0.852 -2.544
H20 0.017 0.437 -1.510
H21 1.795 -0.619 -3.062
H22 1.636 -2.098 -2.107

SMILES: COC(=O)/C(O)=C\C(=O)CCC#N

Positions:
C1 1.799 1.692 -3.299
O2 2.311 0.810 -2.318
C3 1.588 0.674 -1.176
C4 2.111 -0.214 -0.231
C5 1.446 -0.420 0.964
C6 0.255 0.253 1.247
C7 -0.483 -0.025 2.539
C8 -1.188 -1.346 2.387
O9 -0.774 -2.424 2.710
S10 -2.868 -1.258 1.586
C11 -2.290 -2.035 0.063
O12 -3.175 0.163 1.288
C13 -0.260 1.128 0.299
C14 0.400 1.346 -0.911
H15 1.728 2.711 -2.916
H16 0.818 1.366 -3.646
H17 2.504 1.662 -4.124
H18 3.035 -0.725 -0.456
H19 1.853 -1.115 1.686
H20 0.207 -0.116 3.376
H21 -1.213 0.758 2.731
H22 -1.545 -1.392 -0.401
H23 -1.876 -3.009 0.316
H24 -3.161 -2.144 -0.578
H25 -1.200 1.627 0.492
H26 -0.024 2.034 -1.625

SMILES: COc1ccc(CC(=O)[S@](C)=O)cc1

Positions:
O1 -4.044 -0.785 1.118
C2 -3.246 -0.765 0.215
C3 -1.799 -0.367 0.370
C4 -1.396 0.573 -0.723
C5 -0.787 1.750 -0.540
B6 -0.360 2.653 -1.734
O7 -0.625 2.235 -3.004
O8 0.273 3.855 -1.576
C9 -0.949 -1.661 0.326
C10 0.501 -1.381 0.606
C11 1.425 -1.253 -0.429
C12 2.755 -0.951 -0.160
C13 3.177 -0.768 1.152
C14 2.262 -0.893 2.193
C15 0.934 -1.197 1.918
H16 -3.542 -1.080 -0.805
H17 -1.682 0.104 1.346
H18 -1.600 0.245 -1.740
H19 -0.581 2.054 0.484
H20 -0.323 2.873 -3.655
H21 0.431 4.082 -0.661
H22 -1.345 -2.354 1.069
H23 -1.059 -2.130 -0.655
H24 1.100 -1.389 -1.453
H25 3.461 -0.858 -0.973
H26 4.211 -0.535 1.364
H27 2.583 -0.758 3.216
H28 0.226 -1.298 2.731

SMILES: O=C[C@H](/C=C/B(O)O)Cc1ccccc1

Positions:
F1 -2.817 0.947 0.144
C2 -2.025 0.132 0.869
F3 -2.080 0.577 2.144
N4 -0.712 0.239 0.350
C5 0.191 -0.767 0.440
S6 -0.077 -2.224 1.151
N7 1.430 -0.479 -0.112
C8 1.644 0.408 -1.183
F9 1.395 1.677 -0.830
F10 2.910 0.318 -1.557
F11 0.876 0.160 -2.246
H12 -2.379 -0.892 0.835
H13 -0.419 1.166 0.082
H14 2.062 -1.263 -0.087

SMILES: FC(F)NC(=S)NC(F)(F)F

Positions:
C1 -3.541 0.247 -1.449
C2 -2.773 1.197 -0.918
C3 -2.316 1.225 0.507
C4 -0.798 1.053 0.636
C5 -0.322 -0.325 0.189
N6 -0.784 -1.315 1.157
O7 -1.100 -2.386 0.676
Si8 1.587 -0.457 0.128
C9 2.036 -2.208 -0.318
C10 2.165 0.724 -1.196
C11 2.295 0.010 1.787
H12 -3.900 -0.581 -0.849
H13 -3.831 0.270 -2.489
H14 -2.423 2.008 -1.551
H15 -2.819 0.436 1.070
H16 -2.599 2.177 0.962
H17 -0.296 1.825 0.047
H18 -0.506 1.203 1.677
H19 -0.698 -0.596 -0.804
H20 1.686 -2.914 0.435
H21 1.593 -2.496 -1.273
H22 3.119 -2.313 -0.404
H23 1.707 0.494 -2.159
H24 1.931 1.759 -0.948
H25 3.247 0.649 -1.315
H26 2.038 1.034 2.059
H27 3.383 -0.067 1.773
H28 1.919 -0.651 2.570

SMILES: C=CCC[C@H](N=O)[Si](C)(C)C

Positions:
C1 -1.641 2.039 0.689
C2 -0.465 1.521 -0.089
O3 0.598 2.101 -0.128
C4 -0.685 0.221 -0.839
C5 0.620 -0.462 -1.204
Br6 0.203 -2.022 -2.321
C7 1.497 -0.890 -0.038
C8 0.831 -1.788 0.970
F9 1.758 -2.240 1.852
F10 -0.087 -1.080 1.699
H11 -2.552 1.986 0.093
H12 -1.785 1.399 1.561
H13 -1.457 3.060 1.011
H14 -1.233 0.468 -1.751
H15 -1.332 -0.434 -0.258
H16 1.203 0.181 -1.854
H17 1.840 0.003 0.486
H18 2.369 -1.416 -0.421
H19 0.319 -2.646 0.542

SMILES: CC(=O)C[C@H](Br)CC(F)F